## Molecules in contact, computed (isolated molecules, best geometry found, against the relaxed molecules far apart, from a machine-learned potential, ±0.4 kJ/mol)

pair: energy gained on contact (kJ/mol)
C#CC1CCC1 with C=C (ethylene): 10
CC[C@@H](Br)CN with CSC (dimethyl sulfide): 19
OO (hydrogen peroxide) with CC(C)(C)C (neopentane): 10